Enthalpies of isomers (computed, gas phase, 298.15 K)

C5H11OPS (±0.016 eV):

isomer: enthalpy above the lowest of these (eV)
CS[C@@H]1O[C@H]1P(C)C: 1.064
CP(C)/C=C(\O)CS: 0.075
CSCC(=O)P(C)C: 0.000

C7H11N3O3S2 (±0.03 eV):

CCS(=O)(=O)[C@@H](S)c1ncc(OC)nn1: 1.063
CS(=O)(=O)[C@@H]1CO[C@H](Nc2c[nH]cn2)S1: 0.000

C7H11F (±0.008 eV):

C=C(/C=C\CC)CF: 0.148
C=C(/C=C/CC)CF: 0.000

C9H16BrFN2O (±0.01 eV):

C=C(F)N1[C@@H](Br)CC[C@@H]1C(C)(C)NO: 0.019
C=C(F)N1[C@H](Br)CC[C@@H]1C(C)(C)NO: 0.000

C7H7ClO (±0.008 eV):

O=C[C@H]1C=C[C@H](Cl)C=C1: 0.008
O=C[C@H]1C=C[C@@H](Cl)C=C1: 0.000

C15H17Cl (±0.011 eV):

Clc1ccc(/C=C\[C@@H]2C[C@@H]2C2CCC2)cc1: 0.088
Clc1ccc(/C=C\[C@@H]2C[C@H]2C2CCC2)cc1: 0.049
Clc1ccc(/C=C/[C@@H]2C[C@@H]2C2CCC2)cc1: 0.038
Clc1ccc(/C=C/[C@@H]2C[C@H]2C2CCC2)cc1: 0.000

C10H8FN3 (±0.03 eV):

Fc1cnnc(Cc2ccccc2)n1: 1.584
Fc1ncnn1/C=C/c1ccccc1: 1.538
N#CC[C@@](N)(C#N)c1ccc(F)cc1: 1.168
FCc1ccnc(-c2ccncc2)n1: 0.734
Nc1ccnc(-c2ccc(F)cc2)n1: 0.007
Nc1nccc(-c2ccc(F)cc2)n1: 0.000

C7H4BrF3O (±0.02 eV):

FC(F)(F)Oc1ccccc1Br: 0.054
FC(F)(F)Oc1cccc(Br)c1: 0.000